Conformers of CC(=O)c1cc(CCl)n[nH]1 (calculated, gas phase, atoms numbered as in the SMILES, hydrogens last, ±0.004 eV)

| conformer | shape | ΔE (eV) |
| --- | --- | --- |
| 1 | C1-C2-C4-C5 -1°; C5-C6-C7-Cl8 58° | 0.000 |
| 2 | C1-C2-C4-C5 -179°; C5-C6-C7-Cl8 68° | 0.152 |